# Deprotonation enthalpies, calculated (isolated molecules, 298.15 K, from a machine-learned potential, ±0.02 eV)

## C=C(C)C(CC1CCC1)=NO

| ion formed | atom | deprotonation enthalpy (eV) |
| --- | --- | --- |
| C=C(C)C(CC1CCC1)=N[O-] | O | 15.355 |

## C=C(C)CC(=NO)C(C)=O

| ion formed | atom | deprotonation enthalpy (eV) |
| --- | --- | --- |
| C=C(C)CC(=N[O-])C(C)=O | O | 14.762 |
| C=C(C)CC(=NO)C([CH2-])=O | C | 15.609 |